Bond lengths and angles of O=C(COc1nnno1)N[C@@H]1C[C@@H]2CCCC[C@H]2S1, calculated (isolated molecules, atoms numbered as in the SMILES, hydrogens last)

bond: length (Å)
O1=C2: 1.218
C2-C3: 1.513
C3-O4: 1.444
O4-C5: 1.307
C5:N6: 1.302
N6:N7: 1.372
N7:N8: 1.245
N8:O9: 1.447
C2-N10: 1.346
N10-C11: 1.447
C11-C12: 1.532
C12-C13: 1.516
C13-C14: 1.521
C14-C15: 1.529
C15-C16: 1.529
C16-C17: 1.531
C17-C18: 1.517
C18-S19: 1.819
O9:C5: 1.315
S19-C11: 1.832
C18-C13: 1.524

angle: value (degrees)
O1-C2-C3: 118.3
O1-C2-N10: 124.7
C3-C2-N10: 117.0
C2-C3-O4: 110.0
C3-O4-C5: 114.7
O4-C5-N6: 128.3
O4-C5-O9: 116.9
N6-C5-O9: 114.8
C5-N6-N7: 102.9
N6-N7-N8: 113.1
N7-N8-O9: 106.7
N8-O9-C5: 102.5
C2-N10-C11: 121.0
N10-C11-C12: 114.0